Bond strengths, calculated (gas phase, 298.15 K, from a machine-learned potential, ±2 kJ/mol)

**CC(C)C1(S(N)(=O)=O)C(F)CSC1Cl**

| bond | radicals formed | bond dissociation enthalpy (kJ/mol) |
| --- | --- | --- |
| C-S | CC(C)[C]1C(F)CSC1Cl + N[S](=O)=O | 263.9 |
| C-Cl | CC(C)C1(S(N)(=O)=O)[CH]SCC1F + chlorine atom, [Cl] | 294.4 |
| N-S | CC(C)C1([S](=O)=O)C(F)CSC1Cl + amino radical, [NH2] | 307.9 |
| C-C | isopropyl radical, C[CH]C + NS(=O)(=O)[C]1C(F)CSC1Cl | 325.4 |
| C-C | methyl radical, [CH3] + C[CH]C1(S(N)(=O)=O)C(F)CSC1Cl | 347.3 |
| C-H | CC(C)C1(S(N)(=O)=O)[C](Cl)SCC1F + hydrogen atom, [H] | 362.0 |
| C-H | CC(C)C1(S(N)(=O)=O)C(F)[CH]SC1Cl + hydrogen atom, [H] | 388.0 |
| C-H | C[C](C)C1(S(N)(=O)=O)C(F)CSC1Cl + hydrogen atom, [H] | 390.8 |
| C-H | CC(C)C1(S(N)(=O)=O)[C](F)CSC1Cl + hydrogen atom, [H] | 420.1 |
| C-H | [CH2]C(C)C1(S(N)(=O)=O)C(F)CSC1Cl + hydrogen atom, [H] | 427.4 |
| N-H | CC(C)C1(S([NH])(=O)=O)C(F)CSC1Cl + hydrogen atom, [H] | 438.1 |
| C-F | CC(C)C1(S(N)(=O)=O)[CH]CSC1Cl + fluorine atom, [F] | 458.9 |

**O=C(CS)c1cccc([N+](=O)[O-])c1**

| bond | radicals formed | bond dissociation enthalpy (kJ/mol) |
| --- | --- | --- |
| C-S | [CH2]C(=O)c1cccc([N+](=O)[O-])c1 + sulfanyl radical, [SH] | 283.4 |
| C-N | O=C(CS)c1c[c]ccc1 + O=[N+][O-] | 304.5 |
| C-C | O=[C]c1cccc([N+](=O)[O-])c1 + [CH2]S | 326.1 |
| C-H | O=C([CH]S)c1cccc([N+](=O)[O-])c1 + hydrogen atom, [H] | 337.5 |
| S-H | O=C(C[S])c1cccc([N+](=O)[O-])c1 + hydrogen atom, [H] | 366.6 |
| C-C | O=[C]CS + O=[N+]([O-])c1c[c]ccc1 | 408.9 |
| C-H | O=C(CS)c1[c]ccc([N+](=O)[O-])c1 + hydrogen atom, [H] | 471.6 |
| C-H | O=C(CS)c1c[c]cc([N+](=O)[O-])c1 + hydrogen atom, [H] | 475.4 |
| C-H | O=C(CS)c1[c]c([N+](=O)[O-])ccc1 + hydrogen atom, [H] | 477.9 |
| C-H | O=C(CS)c1cc[c]c([N+](=O)[O-])c1 + hydrogen atom, [H] | 484.4 |